Calculated reaction enthalpies from bond strengths (gas phase, 298.15 K, bond dissociation enthalpies in kJ/mol, ±2 kJ/mol):

Nc1cccc2ccc(Cl)cc12 + Cl (hydrogen chloride) -> Nc1cccc2ccc(Cl)c(Cl)c12 + [H][H] (hydrogen)
Broken: C-H in Nc1cccc2ccc(Cl)cc12 473.2, Cl-H in Cl (hydrogen chloride) 431.1
Formed: C-Cl in Nc1cccc2ccc(Cl)c(Cl)c12 376.8, H-H in [H][H] (hydrogen) 435.4
ΔH = 904.3 - 812.2 = 92.1 kJ/mol